Vibrations, calculated (isolated molecules, harmonic)

NC[C@H](CF)C1CC1, C6H12FN

Harmonic vibrations (cm^-1): 73, 89, 140, 168, 229, 248, 275, 317, 428, 473, 604, 776, 822, 837, 847, 899, 937, 945, 981, 1030, 1047, 1052, 1078, 1101, 1136, 1151, 1192, 1207, 1223, 1238, 1267, 1290, 1335, 1376, 1412, 1431, 1443, 1475, 1510, 1514, 1519, 1661, 2997, 3030, 3063, 3097, 3125, 3141, 3146, 3158, 3227, 3240, 3515, 3600
Zero-point energy: 4.842 eV
Entropy at 298.15 K (vibrations below 60 cm^-1 counted as 60): 387.5 J/(mol K)
Rotational constants (GHz): 2.623, 1.468, 1.071

NC[C@H](CF)Cc1ccccc1, C10H14FN

Harmonic vibrations (cm^-1): 36, 47, 72, 98, 147, 205, 226, 259, 270, 325, 355, 411, 460, 536, 595, 597, 629, 712, 761, 822, 828, 857, 862, 901, 930, 956, 988, 994, 1005, 1019, 1027, 1050, 1076, 1095, 1118, 1142, 1172, 1187, 1199, 1219, 1237, 1286, 1298, 1328, 1337, 1361, 1380, 1397, 1416, 1434, 1488, 1495, 1515, 1518, 1533, 1632, 1654, 1661, 2991, 3008, 3042, 3077, 3084, 3094, 3139, 3164, 3174, 3186, 3195, 3207, 3510, 3597
Zero-point energy: 6.114 eV
Entropy at 298.15 K (vibrations below 60 cm^-1 counted as 60): 450.2 J/(mol K)
Rotational constants (GHz): 1.948, 0.500, 0.439

NCC(CN)C(F)(F)F, C4H9F3N2

Harmonic vibrations (cm^-1): 63, 90, 114, 191, 207, 246, 297, 346, 378, 387, 408, 470, 566, 574, 709, 839, 871, 890, 913, 966, 1030, 1077, 1096, 1134, 1155, 1183, 1211, 1258, 1292, 1311, 1351, 1373, 1396, 1435, 1464, 1515, 1530, 1649, 1661, 2994, 3026, 3060, 3088, 3097, 3499, 3504, 3588, 3596
Zero-point energy: 3.974 eV
Entropy at 298.15 K (vibrations below 60 cm^-1 counted as 60): 402.9 J/(mol K)
Rotational constants (GHz): 2.260, 1.174, 0.928